Bond lengths and angles of NC(=O)[C@@H]1CNC[C@H]1CC(F)F (computed, gas phase, atoms numbered as in the SMILES, hydrogens last):

{"bond": "N1-C2", "length_angstrom": 1.356}
{"bond": "C2=O3", "length_angstrom": 1.220}
{"bond": "C2-C4", "length_angstrom": 1.514}
{"bond": "C4-C5", "length_angstrom": 1.542}
{"bond": "C5-N6", "length_angstrom": 1.459}
{"bond": "N6-C7", "length_angstrom": 1.455}
{"bond": "C7-C8", "length_angstrom": 1.549}
{"bond": "C8-C9", "length_angstrom": 1.523}
{"bond": "C9-C10", "length_angstrom": 1.502}
{"bond": "C10-F11", "length_angstrom": 1.372}
{"bond": "C10-F12", "length_angstrom": 1.357}
{"bond": "C8-C4", "length_angstrom": 1.557}
{"bond": "N1-H13", "length_angstrom": 1.003}
{"bond": "N1-H14", "length_angstrom": 1.004}
{"bond": "C4-H15", "length_angstrom": 1.089}
{"bond": "C5-H16", "length_angstrom": 1.092}
{"bond": "C5-H17", "length_angstrom": 1.086}
{"bond": "N6-H18", "length_angstrom": 1.014}
{"bond": "C7-H19", "length_angstrom": 1.094}
{"bond": "C7-H20", "length_angstrom": 1.088}
{"bond": "C8-H21", "length_angstrom": 1.093}
{"bond": "C9-H22", "length_angstrom": 1.092}
{"bond": "C9-H23", "length_angstrom": 1.092}
{"bond": "C10-H24", "length_angstrom": 1.090}

{"angle": "N1-C2-O3", "value_degrees": 122.4}
{"angle": "N1-C2-C4", "value_degrees": 115.5}
{"angle": "O3-C2-C4", "value_degrees": 122.1}
{"angle": "C2-C4-C5", "value_degrees": 110.4}
{"angle": "C2-C4-C8", "value_degrees": 109.3}
{"angle": "C5-C4-C8", "value_degrees": 103.8}
{"angle": "C4-C5-N6", "value_degrees": 106.6}
{"angle": "C5-N6-C7", "value_degrees": 103.2}
{"angle": "N6-C7-C8", "value_degrees": 107.4}
{"angle": "C7-C8-C9", "value_degrees": 111.9}
{"angle": "C7-C8-C4", "value_degrees": 103.3}
{"angle": "C9-C8-C4", "value_degrees": 115.0}
{"angle": "C8-C9-C10", "value_degrees": 114.2}
{"angle": "C9-C10-F11", "value_degrees": 111.0}